Relaxed molecules, calculated positions (Å). Atoms in no particular order

atom x y z
H1 -1.899 3.409 -3.853
F2 -1.488 -3.107 5.056
H3 0.900 1.461 -0.483
C4 -0.783 -2.586 4.039
H5 -1.802 1.705 -4.319
H6 0.642 3.549 -3.666
C7 0.651 2.521 -3.306
C8 0.665 -1.509 1.951
C9 0.551 -0.606 -0.348
H10 1.637 -3.418 1.856
C11 1.451 -0.908 0.806
C12 0.367 0.605 -0.875
C13 -1.030 -1.277 3.660
H14 -1.782 -0.703 4.181
O15 -1.230 -0.111 -2.470
H16 -0.479 0.273 2.286
H17 2.586 0.111 2.003
C18 -0.655 2.212 -2.568
H19 0.321 -4.389 3.741
C20 -0.577 0.804 -2.009
C21 -0.301 -0.745 2.607
H22 -0.728 2.889 -1.711
H23 0.004 -1.445 -0.764
H24 -2.787 2.179 -2.944
H25 0.757 1.860 -4.167
H26 1.523 2.392 -2.668
O27 2.109 0.289 1.191
C28 0.161 -3.374 3.409
H29 2.186 -1.651 0.474
C30 -1.860 2.389 -3.474
C31 0.889 -2.820 2.360

SMILES: CC(C)C(=O)/C=C/[C@@H](O)c1ccc(F)cc1

atom x y z
H1 -0.268 -1.024 2.517
H2 -0.606 -3.113 -1.586
C3 -0.181 0.042 0.669
H4 0.096 1.002 3.901
N5 -1.201 -2.333 -1.833
C6 0.228 2.326 2.211
H7 -2.107 -2.467 -1.409
C8 -0.138 -0.054 2.061
C9 0.693 -0.915 -2.142
O10 1.552 -1.915 -1.891
O11 0.934 0.008 -2.872
C12 0.066 1.084 2.824
C13 -0.010 1.273 0.043
H14 0.323 3.363 0.338
H15 0.386 3.212 2.808
H16 -1.276 -0.279 -1.648
H17 2.349 -1.731 -2.405
C18 -0.622 -1.112 -1.394
C19 0.190 2.409 0.828
H20 -0.010 1.366 -1.032
O21 -0.398 -1.141 0.013

SMILES: N[C@@H](Oc1ccccc1)C(=O)O

atom x y z
H1 -1.341 2.894 -1.547
H2 -1.400 -1.963 -0.722
H3 3.740 1.188 2.117
H4 3.759 -0.956 1.148
C5 -2.267 1.024 -2.056
C6 0.090 -1.927 1.457
H7 2.569 0.787 3.159
C8 -2.272 -0.346 -1.794
H9 -2.989 -0.983 -2.295
C10 2.896 -0.635 1.735
H11 -2.918 2.461 -3.330
H12 -0.915 -1.766 1.846
N13 3.360 0.415 2.648
C14 -1.369 -0.896 -0.895
C15 1.795 -0.200 0.814
H16 0.745 -2.172 2.288
C17 -1.341 1.824 -1.382
N18 -3.213 1.594 -2.911
H19 0.250 1.911 0.032
H20 2.597 -1.491 2.335
H21 -3.573 0.961 -3.606
H22 0.047 -2.803 0.807
C23 0.560 -0.715 0.699
H24 2.049 0.646 0.181
C25 -0.440 1.263 -0.491
C26 -0.419 -0.112 -0.235

SMILES: C/C(=C\CN)c1ccc(N)cc1

atom x y z
O1 2.454 2.401 -2.234
N2 -2.354 -2.295 2.018
C3 -1.633 -1.466 -0.097
C4 1.912 1.833 -1.303
H5 1.485 2.461 0.705
C6 0.161 0.195 -0.619
H7 -1.111 -0.847 -2.013
H8 -2.322 -2.336 3.020
H9 -3.021 -2.854 1.522
C10 -1.495 -1.453 1.383
O11 -0.698 -0.767 2.001
H12 2.657 1.158 0.594
C13 -0.899 -0.736 -0.955
H14 0.582 0.740 -2.623
H15 -2.392 -2.121 -0.505
H16 0.393 0.321 0.428
C17 0.822 0.871 -1.575
C18 2.326 2.084 0.124
H19 3.133 2.810 0.130

SMILES: CC(=O)/C=C/C=C\C(N)=O